# Proton affinities of N#CCC=COCC1CC1, calculated (isolated molecules, 298.15 K, ±0.02 eV)

ion formed	atom	proton affinity (eV)
[NH+]#CCC=COCC1CC1	N	8.583
N#CCC=C[OH+]CC1CC1	O	8.440